# Isomers (calculated, gas phase, 298.15 K)

## C15H11NS (±1.1 kJ/mol)

| isomer | ΔH relative to the lowest isomer listed (kJ/mol) |
| --- | --- |
| N#Cc1ccc(/C=C\c2cccc(S)c2)cc1 | 10.9 |
| N#Cc1ccc(/C=C/c2cccc(S)c2)cc1 | 0.0 |

## C12H11FS (±1 kJ/mol)

| isomer | ΔH relative to the lowest isomer listed (kJ/mol) |
| --- | --- |
| Fc1ccc(/C=C/C=C\C=C/S)cc1 | 6.5 |
| Fc1ccc(/C=C/C=C\C=C\S)cc1 | 6.0 |
| Fc1ccc(/C=C/C=C/C=C/S)cc1 | 0.1 |
| Fc1ccc(/C=C/C=C/C=C\S)cc1 | 0.0 |

## C8H6ClN3 (±0.9 kJ/mol)

| isomer | ΔH relative to the lowest isomer listed (kJ/mol) |
| --- | --- |
| [N-]=[N+]=N/C=C/c1ccc(Cl)cc1 | 0.5 |
| [N-]=[N+]=N/C=C\c1ccc(Cl)cc1 | 0.0 |

## C13H14N2O2S (±3 kJ/mol)

| isomer | ΔH relative to the lowest isomer listed (kJ/mol) |
| --- | --- |
| CN(C)c1cc(S(=O)(=O)c2ccccc2)ccn1 | 67.6 |
| CC(=O)NNc1ccccc1[C@H](O)c1ccsc1 | 50.4 |
| CS(=O)(=O)c1ccccc1CCc1cncnc1 | 35.4 |
| C[C@H](NS(=O)(=O)c1ccccc1)c1cccnc1 | 22.3 |
| NCNS(=O)(=O)c1cccc(-c2ccccc2)c1 | 9.3 |
| Cc1ccc(CS(=O)(=O)Nc2cccnc2)cc1 | 4.4 |
| N[C@H](Oc1ccccc1)C(=O)NCc1cccs1 | 2.6 |
| Nc1cccc(S(=O)(=O)NCc2ccccc2)c1 | 0.0 |

## C8H7BrN2O2S (±3 kJ/mol)

| isomer | ΔH relative to the lowest isomer listed (kJ/mol) |
| --- | --- |
| N#Cc1cccc(S(=O)(=O)NCBr)c1 | 40.5 |
| CS(=O)(=O)c1nc2ccc(Br)cc2[nH]1 | 0.0 |

## C13H14N2O2 (±1.1 kJ/mol)

| isomer | ΔH relative to the lowest isomer listed (kJ/mol) |
| --- | --- |
| CN(C)[C@H]1COC(=O)[C@H]1c1ccc(C#N)cc1 | 7.7 |
| CN(C)[C@H]1COC(=O)[C@@H]1c1ccc(C#N)cc1 | 0.0 |

## C13H14F4N3O3P (±1.4 kJ/mol)

| isomer | ΔH relative to the lowest isomer listed (kJ/mol) |
| --- | --- |
| C=Cc1c([C@H]([P@](C)C/C=N/O)[C@@]2(F)O[C@H]2C=O)cnn1C(F)(F)F | 8.7 |
| C=Cc1c([C@H]([P@](C)C/C=N/O)[C@]2(F)O[C@@H]2C=O)cnn1C(F)(F)F | 4.9 |
| C=Cc1c([C@H]([P@](C)C/C=N/O)[C@]2(F)O[C@H]2C=O)cnn1C(F)(F)F | 2.8 |
| C=Cc1c([C@H]([P@](C)C/C=N\O)[C@]2(F)O[C@H]2C=O)cnn1C(F)(F)F | 0.0 |

## C13H15F3N2O (±3 kJ/mol)

| isomer | ΔH relative to the lowest isomer listed (kJ/mol) |
| --- | --- |
| FC(F)(F)c1ccc(/N=N/[C@H]2CCCCCO2)cc1 | 195.5 |
| FC(F)(F)[C@H]1CCCCO[C@@H]1/C=N/c1cccnc1 | 133.1 |
| O=C(N1CCCCC1)N(c1ccccc1)C(F)(F)F | 0.0 |